**Electron affinities of radicals (computed, isolated molecules, 298.15 K, from a machine-learned potential, ±0.5 kcal/mol)**

radical,anion,electron affinity (kcal/mol)
[C]#CCC#CCC(C)C,[C-]#CCC#CCC(C)C,70.2
[CH2]S(=O)C=CCCl,[CH2-]S(=O)C=CCCl,48.0